## Tautomeric equilibria, computed (gas phase, 298.15 K, ±2 kJ/mol)

tautomer A	tautomer B	ΔH (A to B) (kJ/mol)	ΔG (A to B) (kJ/mol)
N=C1Cc2ccc(CN)cc2O1	NCc1ccc2cc(N)oc2c1	-0.7	-1.3